Bonds broken and formed (computed, isolated molecules, 298.15 K, bond dissociation enthalpies in kJ/mol, from a machine-learned potential, ±2 kJ/mol):

C=CP + hydrogen peroxide (OO) → OC=CP + water (O)
Broken: C-H in C=CP 455.9, O-O in hydrogen peroxide (OO) 209.5
Formed: C-O in OC=CP 463.2, H-O in water (O) 496.4
ΔH = 665.4 - 959.6 = -294.2 kJ/mol

CN(CC(C)(C)C)C(=O)CCc1ccccc1 + methane (C) → toluene (Cc1ccccc1) + CCC(=O)N(C)CC(C)(C)C
Broken: C-C in CN(CC(C)(C)C)C(=O)CCc1ccccc1 435.9, C-H in methane (C) 438.0
Formed: C-C in toluene (Cc1ccccc1) 431.1, C-H in CCC(=O)N(C)CC(C)(C)C 425.7
ΔH = 873.9 - 856.8 = 17.1 kJ/mol